Computed reaction energies (gas phase, 298.15 K, ±2 to 5 kJ/mol)

reaction: type | reaction enthalpy (kJ/mol) | ΔG (kJ/mol)
N#Cc1ccc2ccc(CO)cc2n1 + methane, C -> hydrogen cyanide, C#N + Cc1ccc2ccc(CO)cc2n1: exchange of groups with methane | 18 | 13
N#Cc1ccc2ccc(CO)cc2n1 + methane, C -> methanol, CO + Cc1ccc2ccc(C#N)nc2c1: exchange of groups with methane | 18 | 9
N#Cc1ccc2ccc(CO)cc2n1 + nitric acid, O[N+](=O)[O-] -> N#Cc1ccc2ccc(CO)c([N+](=O)[O-])c2n1 + water, O: nitration of the aromatic ring with nitric acid | -98 | -90
N#Cc1ccc2ccc(CO)cc2n1 + chlorine, ClCl -> N#Cc1ccc2ccc(C(O)Cl)cc2n1 + hydrogen chloride, Cl: chlorination of a saturated carbon | -136 | -132
N#Cc1ccc2ccc(CO)cc2n1 + water, O -> NC(=O)c1ccc2ccc(CO)cc2n1: addition of water to the C≡N bond | -103 | -55
N#Cc1ccc2ccc(CO)cc2n1 + chlorine, ClCl -> N#Cc1ccc2ccc(CO)c(Cl)c2n1 + hydrogen chloride, Cl: chlorination of the aromatic ring | -113 | -110
N#Cc1ccc2ccc(CO)cc2n1 -> N#Cc1ccc2ccc(C=O)cc2n1 + hydrogen, [H][H]: loss of hydrogen from the alcohol | 62 | 27
N#Cc1ccc2ccc(CO)cc2n1 + nitric acid, O[N+](=O)[O-] -> N#Cc1cc([N+](=O)[O-])c2ccc(CO)cc2n1 + water, O: nitration of the aromatic ring with nitric acid | -96 | -90
C=CCOCC=CCl + hydrogen chloride, Cl -> C=CCOCCC(Cl)Cl: addition of hydrogen chloride to the C=C bond | -61 | -14
C=CCOCC=CCl + bromine, BrBr -> ClC=CCOCC(Br)CBr: addition of bromine to the C=C bond | -124 | -76
C=CCOCC=CCl + methane, C -> ethylene, C=C + CCOCC=CCl: exchange of groups with methane | 16 | 9
C=CCOCC=CCl + 1,3-butadiene, C=CC=C -> ClC=CCOCC1CC=CCC1: Diels-Alder reaction with 1,3-butadiene | -170 | -110
C=CCOCC=CCl + chlorine, ClCl -> C=CC(Cl)OCC=CCl + hydrogen chloride, Cl: chlorination of a saturated carbon | -137 | -136
C=CCOCC=CCl + chlorine, ClCl -> C=CCOC(Cl)C=CCl + hydrogen chloride, Cl: chlorination of a saturated carbon | -139 | -137
C=CCOCC=CCl + hydrogen bromide, Br -> CC(Br)COCC=CCl: addition of hydrogen bromide to the C=C bond | -83 | -38
C=CCOCC=CCl + water, O -> C=CCOCC(O)CCl: addition of water to the C=C bond | -57 | -10
CSc1ncccc1C(F)(F)F + chlorine, ClCl -> FC(F)(F)c1cccnc1SCCl + hydrogen chloride, Cl: chlorination of a saturated carbon | -107 | -103
CSc1ncccc1C(F)(F)F + methane, C -> CSc1ncccc1C + fluoroform, FC(F)F: exchange of groups with methane | 3 | -5
CSc1ncccc1C(F)(F)F + chlorine, ClCl -> CSc1nc(Cl)ccc1C(F)(F)F + hydrogen chloride, Cl: chlorination of the aromatic ring | -127 | -125
CSc1ncccc1C(F)(F)F + hydrogen peroxide, OO -> CS(=O)c1ncccc1C(F)(F)F + water, O: oxidation of the sulfur atom with hydrogen peroxide | -179 | -172
CSc1ncccc1C(F)(F)F + nitric acid, O[N+](=O)[O-] -> CSc1nccc([N+](=O)[O-])c1C(F)(F)F + water, O: nitration of the aromatic ring with nitric acid | -77 | -71
CSc1ncccc1C(F)(F)F + nitric acid, O[N+](=O)[O-] -> CSc1nc([N+](=O)[O-])ccc1C(F)(F)F + water, O: nitration of the aromatic ring with nitric acid | -116 | -111
CSc1ncccc1C(F)(F)F + chlorine, ClCl -> CSc1nccc(Cl)c1C(F)(F)F + hydrogen chloride, Cl: chlorination of the aromatic ring | -98 | -93
COC(=O)c1cnc(C(=O)OC)cn1 + nitric acid, O[N+](=O)[O-] -> COC(=O)c1cnc(C(=O)OC)c([N+](=O)[O-])n1 + water, O: nitration of the aromatic ring with nitric acid | -88 | -83
COC(=O)c1cnc(C(=O)OC)cn1 + chlorine, ClCl -> COC(=O)c1cnc(C(=O)OCCl)cn1 + hydrogen chloride, Cl: chlorination of a saturated carbon | -115 | -113
COC(=O)c1cnc(C(=O)OC)cn1 + water, O -> methanol, CO + COC(=O)c1cnc(C(=O)O)cn1: hydrolysis of the C(=O)-O bond | 13 | 7
COC(=O)c1cnc(C(=O)OC)cn1 + chlorine, ClCl -> COC(=O)c1cnc(C(=O)OC)c(Cl)n1 + hydrogen chloride, Cl: chlorination of the aromatic ring | -106 | -106
C=CCOC(=O)C(N)C(=O)OC + methane, C -> ethylene, C=C + CCOC(=O)C(N)C(=O)OC: exchange of groups with methane | 15 | 10
C=CCOC(=O)C(N)C(=O)OC + chlorine, ClCl -> C=CC(Cl)OC(=O)C(N)C(=O)OC + hydrogen chloride, Cl: chlorination of a saturated carbon | -119 | -116
C=CCOC(=O)C(N)C(=O)OC + water, O -> COC(=O)C(N)C(=O)OCCCO: addition of water to the C=C bond | -43 | 9
C=CCOC(=O)C(N)C(=O)OC + hydrogen chloride, Cl -> COC(=O)C(N)C(=O)OCC(C)Cl: addition of hydrogen chloride to the C=C bond | -76 | -29
C=CCOC(=O)C(N)C(=O)OC + water, O -> allyl alcohol, C=CCO + COC(=O)C(N)C(=O)O: hydrolysis of the C(=O)-O bond | 15 | 10
C=CCOC(=O)C(N)C(=O)OC + methane, C -> C=CCOC=O + COC(=O)C(C)N: exchange of groups with methane | 26 | 15
C=CCOC(=O)C(N)C(=O)OC + bromine, BrBr -> COC(=O)C(N)C(=O)OCC(Br)CBr: addition of bromine to the C=C bond | -125 | -73
C=CCOC(=O)C(N)C(=O)OC + hydrogen chloride, Cl -> COC(=O)C(N)C(=O)OCCCCl: addition of hydrogen chloride to the C=C bond | -65 | -19
O=C(O)C1C(Cl)OCCNC1C(F)F + methanol, CO -> COC(=O)C1C(Cl)OCCNC1C(F)F + water, O: esterification with methanol | -22 | -17
O=C(O)C1C(Cl)OCCNC1C(F)F + methane, C -> CC1NCCOC(Cl)C1C(=O)O + FCF: exchange of groups with methane | 28 | 19
O=C(O)C1C(Cl)OCCNC1C(F)F + methane, C -> CC1C(Cl)OCCNC1C(F)F + formic acid, O=CO: exchange of groups with methane | 33 | 23
O=C(O)C1C(Cl)OCCNC1C(F)F + chlorine, ClCl -> O=C(O)C1C(Cl)OCCNC1(Cl)C(F)F + hydrogen chloride, Cl: chlorination of a saturated carbon | -121 | -118
O=C(O)C1C(Cl)OCCNC1C(F)F + water, O -> O=C(O)C1C(O)OCCNC1C(F)F + hydrogen chloride, Cl: exchange of chlorine for hydroxyl | -1 | 1
O=C(O)C1C(Cl)OCCNC1C(F)F + chlorine, ClCl -> O=C(O)C1C(Cl)OCC(Cl)NC1C(F)F + hydrogen chloride, Cl: chlorination of a saturated carbon | -136 | -133
O=C(O)C1C(Cl)OCCNC1C(F)F -> O=C(O)C1=COCCNC1C(F)F + hydrogen chloride, Cl: loss of hydrogen chloride | 45 | -3
O=C(O)C1C(Cl)OCCNC1C(F)F + methylamine, CN -> CNC(=O)C1C(Cl)OCCNC1C(F)F + water, O: condensation of the acid with methylamine | -40 | -39
FC(F)(F)c1ccc(CS)cc1 + nitric acid, O[N+](=O)[O-] -> O=[N+]([O-])c1cc(C(F)(F)F)ccc1CS + water, O: nitration of the aromatic ring with nitric acid | -111 | -103
FC(F)(F)c1ccc(CS)cc1 + methane, C -> methanethiol, CS + Cc1ccc(C(F)(F)F)cc1: exchange of groups with methane | 11 | 0
FC(F)(F)c1ccc(CS)cc1 + chlorine, ClCl -> FC(F)(F)c1ccc(CS)c(Cl)c1 + hydrogen chloride, Cl: chlorination of the aromatic ring | -121 | -118
FC(F)(F)c1ccc(CS)cc1 + chlorine, ClCl -> FC(F)(F)c1ccc(C(S)Cl)cc1 + hydrogen chloride, Cl: chlorination of a saturated carbon | -112 | -108
FC(F)(F)c1ccc(CS)cc1 + nitric acid, O[N+](=O)[O-] -> O=[N+]([O-])c1cc(CS)ccc1C(F)(F)F + water, O: nitration of the aromatic ring with nitric acid | -92 | -84
FC(F)(F)c1ccc(CS)cc1 + methane, C -> Cc1ccc(CS)cc1 + fluoroform, FC(F)F: exchange of groups with methane | 23 | 12
FC(F)(F)c1ccc(CS)cc1 + chlorine, ClCl -> FC(F)(F)c1ccc(CS)cc1Cl + hydrogen chloride, Cl: chlorination of the aromatic ring | -109 | -106
CC(C)(CCc1ccon1)CSC1CCC2CCCNC21 + nitric acid, O[N+](=O)[O-] -> CC(C)(CCc1nocc1[N+](=O)[O-])CSC1CCC2CCCNC21 + water, O: nitration of the aromatic ring with nitric acid | -97 | -94
CC(C)(CCc1ccon1)CSC1CCC2CCCNC21 + chlorine, ClCl -> CC(C)(CCc1ccon1)CSC1CCC2CCC(Cl)NC21 + hydrogen chloride, Cl: chlorination of a saturated carbon | -136 | -137
CC(C)(CCc1ccon1)CSC1CCC2CCCNC21 + hydrogen peroxide, OO -> CC(C)(CCc1ccon1)CS(=O)C1CCC2CCCNC21 + water, O: oxidation of the sulfur atom with hydrogen peroxide | -218 | -212
CC(C)(CCc1ccon1)CSC1CCC2CCCNC21 + chlorine, ClCl -> CC(C)(CCc1cc(Cl)on1)CSC1CCC2CCCNC21 + hydrogen chloride, Cl: chlorination of the aromatic ring | -102 | -100
CC(C)(CCc1ccon1)CSC1CCC2CCCNC21 + chlorine, ClCl -> CC(C)(CCc1ccon1)CSC1(Cl)CCC2CCCNC21 + hydrogen chloride, Cl: chlorination of a saturated carbon | -133 | -130
CC(C)(CCc1ccon1)CSC1CCC2CCCNC21 + nitric acid, O[N+](=O)[O-] -> CC(C)(CCc1cc([N+](=O)[O-])on1)CSC1CCC2CCCNC21 + water, O: nitration of the aromatic ring with nitric acid | -89 | -82
CC(C)(CCc1ccon1)CSC1CCC2CCCNC21 + chlorine, ClCl -> CC(C)(CCc1nocc1Cl)CSC1CCC2CCCNC21 + hydrogen chloride, Cl: chlorination of the aromatic ring | -98 | -97
CC(C)(CCc1ccon1)CSC1CCC2CCCNC21 + methane, C -> CC(C)(C)CCc1ccon1 + CSC1CCC2CCCNC21: exchange of groups with methane | 25 | 5
C#CCC(=O)Nc1cccc(C(N)=O)c1 + methane, C -> ethylacetylene, C#CCC + NC(=O)c1cccc(NC=O)c1: exchange of groups with methane | 38 | 29
C#CCC(=O)Nc1cccc(C(N)=O)c1 + water, O -> C#CCC(=O)Nc1cccc(C(=O)O)c1 + ammonia, N: hydrolysis of the C(=O)-N bond | 2 | 2
C#CCC(=O)Nc1cccc(C(N)=O)c1 + chlorine, ClCl -> C#CCC(=O)Nc1cccc(C(N)=O)c1Cl + hydrogen chloride, Cl: chlorination of the aromatic ring | -107 | -104
C#CCC(=O)Nc1cccc(C(N)=O)c1 + methane, C -> propyne, C#CC + CC(=O)Nc1cccc(C(N)=O)c1: exchange of groups with methane | 10 | 1
C#CCC(=O)Nc1cccc(C(N)=O)c1 + nitric acid, O[N+](=O)[O-] -> C#CCC(=O)Nc1cc(C(N)=O)ccc1[N+](=O)[O-] + water, O: nitration of the aromatic ring with nitric acid | -121 | -113
C#CCC(=O)Nc1cccc(C(N)=O)c1 + water, O -> carboxymethylacetylene, C#CCC(=O)O + NC(=O)c1cccc(N)c1: hydrolysis of the C(=O)-N bond | 23 | 15
C#CCC(=O)Nc1cccc(C(N)=O)c1 + chlorine, ClCl -> C#CCC(=O)Nc1cc(Cl)cc(C(N)=O)c1 + hydrogen chloride, Cl: chlorination of the aromatic ring | -120 | -117
C#CCC(=O)Nc1cccc(C(N)=O)c1 + nitric acid, O[N+](=O)[O-] -> C#CCC(=O)Nc1ccc([N+](=O)[O-])c(C(N)=O)c1 + water, O: nitration of the aromatic ring with nitric acid | -101 | -94
CN1CCC(N)CC1=O + chlorine, ClCl -> CN1CCC(N)(Cl)CC1=O + hydrogen chloride, Cl: chlorination of a saturated carbon | -154 | -150
CN1CCC(N)CC1=O + chlorine, ClCl -> CN1CCC(N)C(Cl)C1=O + hydrogen chloride, Cl: chlorination of a saturated carbon | -114 | -111
CSc1ccc(SC)cc1 + hydrogen peroxide, OO -> CSc1ccc(S(C)=O)cc1 + water, O: oxidation of the sulfur atom with hydrogen peroxide | -214 | -210
CSc1ccc(SC)cc1 + chlorine, ClCl -> CSc1ccc(SC)c(Cl)c1 + hydrogen chloride, Cl: chlorination of the aromatic ring | -119 | -118
CSc1ccc(SC)cc1 + nitric acid, O[N+](=O)[O-] -> CSc1ccc(SC)c([N+](=O)[O-])c1 + water, O: nitration of the aromatic ring with nitric acid | -108 | -104
CSc1ccc(SC)cc1 + chlorine, ClCl -> CSc1ccc(SCCl)cc1 + hydrogen chloride, Cl: chlorination of a saturated carbon | -114 | -113
CSc1nc(CO)co1 -> CSc1nc(C=O)co1 + hydrogen, [H][H]: loss of hydrogen from the alcohol | 70 | 34
CSc1nc(CO)co1 + chlorine, ClCl -> CSc1nc(C(O)Cl)co1 + hydrogen chloride, Cl: chlorination of a saturated carbon | -136 | -132
CSc1nc(CO)co1 + nitric acid, O[N+](=O)[O-] -> CSc1nc(CO)c([N+](=O)[O-])o1 + water, O: nitration of the aromatic ring with nitric acid | -101 | -93
CSc1nc(CO)co1 + chlorine, ClCl -> CSc1nc(CO)c(Cl)o1 + hydrogen chloride, Cl: chlorination of the aromatic ring | -106 | -104
CSc1nc(CO)co1 + methane, C -> methanol, CO + CSc1nc(C)co1: exchange of groups with methane | 18 | 10
CSc1nc(CO)co1 + hydrogen peroxide, OO -> CS(=O)c1nc(CO)co1 + water, O: oxidation of the sulfur atom with hydrogen peroxide | -179 | -173
CSc1nc(CO)co1 + chlorine, ClCl -> OCc1coc(SCCl)n1 + hydrogen chloride, Cl: chlorination of a saturated carbon | -104 | -101